A relaxed molecule, computed positions (Å). Atoms in no particular order

atom,x (Å),y (Å),z (Å)
C1,-0.458,1.118,2.778
C2,0.367,-0.370,-0.581
H3,0.391,-1.023,-2.588
C4,-0.926,0.268,-0.650
C5,-0.941,1.015,1.675
H6,0.892,-0.335,0.367
H7,2.800,-1.575,-0.430
C8,0.916,-0.988,-1.640
H9,-2.496,1.349,0.241
H10,-1.448,0.231,-1.598
S11,2.457,-1.797,-1.703
H12,-0.033,1.209,3.747
C13,-1.523,0.899,0.382

SMILES: C#C/C=C\C=C\S